Calculated conformers (gas phase, atoms numbered as in the SMILES, hydrogens last, machine-learned potential, ±0.004 eV)

CO/C=C\C(=O)OCCC(C)=O

conformer,shape,ΔE (eV)
1,C1-O2-C3-C4 180°; C3-C4-C5-O6 -180°; C4-C5-O7-C8 -179°; C5-O7-C8-C9 -179°; O7-C8-C9-C10 -62°,0.000
2,C1-O2-C3-C4 16°; C3-C4-C5-O6 27°; C4-C5-O7-C8 -179°; C5-O7-C8-C9 -89°; O7-C8-C9-C10 66°,0.000
3,C1-O2-C3-C4 178°; C3-C4-C5-O6 -1°; C4-C5-O7-C8 179°; C5-O7-C8-C9 79°; O7-C8-C9-C10 173°,0.003
4,C1-O2-C3-C4 -179°; C3-C4-C5-O6 -168°; C4-C5-O7-C8 -176°; C5-O7-C8-C9 83°; O7-C8-C9-C10 59°,0.010
5,C1-O2-C3-C4 180°; C3-C4-C5-O6 0°; C4-C5-O7-C8 180°; C5-O7-C8-C9 80°; O7-C8-C9-C10 68°,0.013

CP(C)[C@@H]1C[C@@H](NO)C[C@@H]2C[C@@H](Cc3ccno3)C[C@H]2C1

conformer,shape,ΔE (eV)
1,C1-P2-C4-C5 -59°; C5-C6-N7-O8 -69°; C6-N7-O8-H33 124°; C11-C12-C13-C14 177°; C12-C13-C14-C15 -119°,0.000
2,C1-P2-C4-C5 -175°; C5-C6-N7-O8 -172°; C6-N7-O8-H33 123°; C11-C12-C13-C14 179°; C12-C13-C14-C15 -115°,0.028
3,C1-P2-C4-C5 67°; C5-C6-N7-O8 -67°; C6-N7-O8-H33 114°; C11-C12-C13-C14 -176°; C12-C13-C14-C15 12°,0.029
4,C1-P2-C4-C5 -175°; C5-C6-N7-O8 -172°; C6-N7-O8-H33 123°; C11-C12-C13-C14 -176°; C12-C13-C14-C15 26°,0.058
5,C1-P2-C4-C5 -153°; C5-C6-N7-O8 -169°; C6-N7-O8-H33 -123°; C11-C12-C13-C14 62°; C12-C13-C14-C15 92°,0.060

CP(C)[C@@H]1C[C@@H](NO)C[C@@H]2C[C@H](Cc3ccno3)C[C@H]2C1

conformer,shape,ΔE (eV)
1,C1-P2-C4-C5 42°; C5-C6-N7-O8 -70°; C6-N7-O8-H33 124°; C11-C12-C13-C14 59°; C12-C13-C14-C15 -119°,0.000
2,C1-P2-C4-C5 -66°; C5-C6-N7-O8 -177°; C6-N7-O8-H33 123°; C11-C12-C13-C14 -179°; C12-C13-C14-C15 118°,0.035
3,C1-P2-C4-C5 -66°; C5-C6-N7-O8 -69°; C6-N7-O8-H33 125°; C11-C12-C13-C14 65°; C12-C13-C14-C15 20°,0.038
4,C1-P2-C4-C5 -175°; C5-C6-N7-O8 -48°; C6-N7-O8-H33 -124°; C11-C12-C13-C14 -62°; C12-C13-C14-C15 86°,0.048
5,C1-P2-C4-C5 -59°; C5-C6-N7-O8 -159°; C6-N7-O8-H33 -128°; C11-C12-C13-C14 68°; C12-C13-C14-C15 22°,0.061

CP(C)[C@@H]1C[C@@H](NO)C[C@H]2C[C@@H](Cc3ccno3)C[C@@H]2C1

conformer,shape,ΔE (eV)
1,C1-P2-C4-C5 -170°; C5-C6-N7-O8 178°; C6-N7-O8-H33 122°; C11-C12-C13-C14 63°; C12-C13-C14-C15 -94°,0.000
2,C1-P2-C4-C5 -59°; C5-C6-N7-O8 -158°; C6-N7-O8-H33 -128°; C11-C12-C13-C14 -58°; C12-C13-C14-C15 114°,0.045
3,C1-P2-C4-C5 -175°; C5-C6-N7-O8 51°; C6-N7-O8-H33 125°; C11-C12-C13-C14 -175°; C12-C13-C14-C15 -115°,0.046
4,C1-P2-C4-C5 -158°; C5-C6-N7-O8 -67°; C6-N7-O8-H33 125°; C11-C12-C13-C14 -58°; C12-C13-C14-C15 118°,0.071
5,C1-P2-C4-C5 -159°; C5-C6-N7-O8 -68°; C6-N7-O8-H33 124°; C11-C12-C13-C14 -173°; C12-C13-C14-C15 2°,0.082